**Computed enthalpies of isomers (gas phase, 298.15 K, ±1.2 kJ/mol)**

C7H12O3S:

{"isomer": "CCC(=O)/C=C\\[C@H](O)[S@](C)=O", "enthalpy_above_the_lowest_of_these_kj_per_mol": 0.0}
{"isomer": "CCC(=O)/C=C/[C@H](O)[S@@](C)=O", "enthalpy_above_the_lowest_of_these_kj_per_mol": 3.5}
{"isomer": "CCC(=O)/C=C/[C@H](O)[S@](C)=O", "enthalpy_above_the_lowest_of_these_kj_per_mol": 7.6}
{"isomer": "CCC(=O)/C=C\\[C@H](O)[S@@](C)=O", "enthalpy_above_the_lowest_of_these_kj_per_mol": 8.7}

C6H12O2S:

{"isomer": "CC(C)CC(=O)OCS", "enthalpy_above_the_lowest_of_these_kj_per_mol": 0.0}
{"isomer": "CCCSCOC(C)=O", "enthalpy_above_the_lowest_of_these_kj_per_mol": 11.8}
{"isomer": "COC(=O)C[C@H](C)SC", "enthalpy_above_the_lowest_of_these_kj_per_mol": 16.4}
{"isomer": "COC(=O)CCCSC", "enthalpy_above_the_lowest_of_these_kj_per_mol": 17.5}
{"isomer": "CC(=O)CCSCCO", "enthalpy_above_the_lowest_of_these_kj_per_mol": 54.4}
{"isomer": "CC/C=C/OC[S@](C)=O", "enthalpy_above_the_lowest_of_these_kj_per_mol": 214.0}

C10H12O2:

{"isomer": "C=C(/C=C/COC)c1ccco1", "enthalpy_above_the_lowest_of_these_kj_per_mol": 0.0}
{"isomer": "C=C(/C=C\\COC)c1ccco1", "enthalpy_above_the_lowest_of_these_kj_per_mol": 4.3}

C6H10S:

{"isomer": "C1C[C@H]2C[C@H]2CS1", "enthalpy_above_the_lowest_of_these_kj_per_mol": 0.0}
{"isomer": "C=C(C)C/C=C\\S", "enthalpy_above_the_lowest_of_these_kj_per_mol": 20.6}
{"isomer": "CSC1=C[C@H](C)C1", "enthalpy_above_the_lowest_of_these_kj_per_mol": 50.0}
{"isomer": "C[C@H]1C[C@@H]1/C=C\\S", "enthalpy_above_the_lowest_of_these_kj_per_mol": 51.4}
{"isomer": "CC(C)C=C=CS", "enthalpy_above_the_lowest_of_these_kj_per_mol": 71.9}
{"isomer": "CC=C=CCSC", "enthalpy_above_the_lowest_of_these_kj_per_mol": 79.6}